Conformers, calculated (gas phase, atoms numbered as in the SMILES, hydrogens last, machine-learned potential, ±0.4 kJ/mol)

**CN(C)Cc1cnn(CF)n1**

conformer	shape	relative energy (kJ/mol)
1	C1-N2-C4-C5 -172°; N2-C4-C5-C6 50°; N7-N8-C9-F10 88°	0.0
2	C1-N2-C4-C5 63°; N2-C4-C5-C6 86°; N7-N8-C9-F10 -89°	3.5
3	C1-N2-C4-C5 61°; N2-C4-C5-C6 81°; N7-N8-C9-F10 86°	3.9
4	C1-N2-C4-C5 -171°; N2-C4-C5-C6 -95°; N7-N8-C9-F10 -86°	6.5

**NC1CCN(C(=O)CO)CC1**

conformer	shape	relative energy (kJ/mol)
1	H12-N1-C2-C3 59°; C4-N5-C6-O7 -3°; N5-C6-C8-O9 179°; C6-C8-O9-H21 0°; hydrogen bond O9-H···O7 1.93 Å	0.0
2	H12-N1-C2-C3 177°; C4-N5-C6-O7 174°; N5-C6-C8-O9 -179°; C6-C8-O9-H21 0°; hydrogen bond O9-H···O7 1.93 Å	0.3
3	H12-N1-C2-C3 -172°; C4-N5-C6-O7 178°; N5-C6-C8-O9 -179°; C6-C8-O9-H21 -1°; hydrogen bond O9-H···O7 1.93 Å	6.6
4	H12-N1-C2-C3 71°; C4-N5-C6-O7 180°; N5-C6-C8-O9 177°; C6-C8-O9-H21 2°; hydrogen bond O9-H···O7 1.93 Å	16.2
5	H12-N1-C2-C3 -62°; C4-N5-C6-O7 167°; N5-C6-C8-O9 72°; C6-C8-O9-H21 68°	18.5

**C[S@@](=O)/C=C/C=C\C=C\C1CCC1**

conformer	shape	relative energy (kJ/mol)
1	C1-S2-C4-C5 -118°; C4-C5-C6-C7 -178°; C6-C7-C8-C9 -180°; C8-C9-C10-C11 129°	0.0
2	C1-S2-C4-C5 -118°; C4-C5-C6-C7 -179°; C6-C7-C8-C9 -180°; C8-C9-C10-C11 132°	4.4
3	C1-S2-C4-C5 124°; C4-C5-C6-C7 -179°; C6-C7-C8-C9 179°; C8-C9-C10-C11 126°	7.1
4	C1-S2-C4-C5 123°; C4-C5-C6-C7 -180°; C6-C7-C8-C9 180°; C8-C9-C10-C11 -131°	11.4
5	C1-S2-C4-C5 124°; C4-C5-C6-C7 -179°; C6-C7-C8-C9 179°; C8-C9-C10-C11 -135°	11.5

**C[S@@](=O)\C=C/C=C/C=C/C1CCC1**

conformer	shape	relative energy (kJ/mol)
1	C1-S2-C4-C5 114°; C4-C5-C6-C7 -178°; C6-C7-C8-C9 180°; C8-C9-C10-C11 128°	0.0
2	C1-S2-C4-C5 110°; C4-C5-C6-C7 -177°; C6-C7-C8-C9 -179°; C8-C9-C10-C11 128°	0.1
3	C1-S2-C4-C5 -124°; C4-C5-C6-C7 179°; C6-C7-C8-C9 179°; C8-C9-C10-C11 -129°	0.4
4	C1-S2-C4-C5 113°; C4-C5-C6-C7 -177°; C6-C7-C8-C9 180°; C8-C9-C10-C11 -9°	1.8
5	C1-S2-C4-C5 114°; C4-C5-C6-C7 -177°; C6-C7-C8-C9 -180°; C8-C9-C10-C11 131°	4.3

**CN(c1cccc2c1CCCS2)[C@@H]1CCCSC[C@@H]2NCC[C@@H]21**

conformer	shape	relative energy (kJ/mol)
1	C1-N2-C3-C4 33°; C1-N2-C13-C14 70°	0.0
2	C1-N2-C3-C4 -82°; C1-N2-C13-C14 -58°	0.8
3	C1-N2-C3-C4 22°; C1-N2-C13-C14 71°	4.0
4	C1-N2-C3-C4 71°; C1-N2-C13-C14 179°	14.6
5	C1-N2-C3-C4 84°; C1-N2-C13-C14 -178°	16.4

**O=C[C@@H]1CCC[C@@H](S)N1**

conformer	shape	relative energy (kJ/mol)
1	O1-C2-C3-C4 138°; C6-C7-S8-H19 -170°; C2 on C3 equatorial; S8 on C7 axial	0.0
2	O1-C2-C3-C4 133°; C6-C7-S8-H19 64°; C2 on C3 axial; S8 on C7 equatorial	4.3
3	O1-C2-C3-C4 137°; C6-C7-S8-H19 -64°; C2 on C3 equatorial; S8 on C7 axial	4.9
4	O1-C2-C3-C4 -17°; C6-C7-S8-H19 61°; C2 on C3 axial; S8 on C7 equatorial	8.8
5	O1-C2-C3-C4 134°; C6-C7-S8-H19 -158°; C2 on C3 axial; S8 on C7 equatorial	10.3